**Conformers (calculated, isolated molecules, atoms numbered as in the SMILES, hydrogens last, from a machine-learned potential, ±0.4 kJ/mol)**

**CC(=O)NCCCCCC(N)=O**

conformer,shape,energy above the lowest (kJ/mol)
1,C1-C2-N4-C5 175°; C2-N4-C5-C6 -83°; N4-C5-C6-C7 -47°; C5-C6-C7-C8 -59°; C6-C7-C8-C9 163°; hydrogen bond N4-H···O12 2.05 Å,0.0
2,C1-C2-N4-C5 -177°; C2-N4-C5-C6 73°; N4-C5-C6-C7 -171°; C5-C6-C7-C8 55°; C6-C7-C8-C9 43°; hydrogen bond N11-H···O3 2.14 Å,2.5
3,C1-C2-N4-C5 175°; C2-N4-C5-C6 143°; N4-C5-C6-C7 -66°; C5-C6-C7-C8 -56°; C6-C7-C8-C9 99°; hydrogen bond N11-H···O3 2.04 Å,9.6
4,C1-C2-N4-C5 177°; C2-N4-C5-C6 160°; N4-C5-C6-C7 -68°; C5-C6-C7-C8 80°; C6-C7-C8-C9 67°; hydrogen bond N4-H···O12 1.94 Å,10.0
5,C1-C2-N4-C5 -178°; C2-N4-C5-C6 -97°; N4-C5-C6-C7 66°; C5-C6-C7-C8 -179°; C6-C7-C8-C9 -179°,16.7

**CC(=O)NCCCCCCN**

conformer,shape,energy above the lowest (kJ/mol)
1,C1-C2-N4-C5 -175°; C2-N4-C5-C6 86°; N4-C5-C6-C7 46°; C5-C6-C7-C8 58°; C6-C7-C8-C9 -163°; hydrogen bond N4-H···N11 2.20 Å,0.0
2,C1-C2-N4-C5 16°; C2-N4-C5-C6 80°; N4-C5-C6-C7 83°; C5-C6-C7-C8 -53°; C6-C7-C8-C9 -62°; hydrogen bond N4-H···N11 2.13 Å; hydrogen bond N11-H···O3 2.16 Å,5.0
3,C1-C2-N4-C5 -176°; C2-N4-C5-C6 134°; N4-C5-C6-C7 -54°; C5-C6-C7-C8 -69°; C6-C7-C8-C9 79°; hydrogen bond N11-H···O3 2.27 Å,11.5
4,C1-C2-N4-C5 -176°; C2-N4-C5-C6 85°; N4-C5-C6-C7 180°; C5-C6-C7-C8 180°; C6-C7-C8-C9 173°,14.9
5,C1-C2-N4-C5 -175°; C2-N4-C5-C6 80°; N4-C5-C6-C7 -179°; C5-C6-C7-C8 179°; C6-C7-C8-C9 -178°,15.3

**CC(=O)NCCCCCN(C)C**

conformer,shape,energy above the lowest (kJ/mol)
1,C1-C2-N4-C5 175°; C2-N4-C5-C6 -81°; N4-C5-C6-C7 180°; C5-C6-C7-C8 -175°; C6-C7-C8-C9 -57°,0.0
2,C1-C2-N4-C5 179°; C2-N4-C5-C6 -84°; N4-C5-C6-C7 -63°; C5-C6-C7-C8 -179°; C6-C7-C8-C9 -178°,0.5
3,C1-C2-N4-C5 176°; C2-N4-C5-C6 -79°; N4-C5-C6-C7 179°; C5-C6-C7-C8 -176°; C6-C7-C8-C9 -178°,1.0
4,C1-C2-N4-C5 -177°; C2-N4-C5-C6 80°; N4-C5-C6-C7 63°; C5-C6-C7-C8 -179°; C6-C7-C8-C9 178°,2.5
5,C1-C2-N4-C5 176°; C2-N4-C5-C6 161°; N4-C5-C6-C7 177°; C5-C6-C7-C8 60°; C6-C7-C8-C9 54°,3.8

**CC(=O)NCCCCCS**

conformer,shape,energy above the lowest (kJ/mol)
1,C1-C2-N4-C5 180°; C2-N4-C5-C6 -99°; N4-C5-C6-C7 61°; C5-C6-C7-C8 68°; C6-C7-C8-C9 -176°,0.0
2,C1-C2-N4-C5 173°; C2-N4-C5-C6 -83°; N4-C5-C6-C7 -53°; C5-C6-C7-C8 -66°; C6-C7-C8-C9 152°,2.4
3,C1-C2-N4-C5 -176°; C2-N4-C5-C6 78°; N4-C5-C6-C7 -173°; C5-C6-C7-C8 59°; C6-C7-C8-C9 54°,4.9
4,C1-C2-N4-C5 -176°; C2-N4-C5-C6 79°; N4-C5-C6-C7 -179°; C5-C6-C7-C8 178°; C6-C7-C8-C9 177°,5.6
5,C1-C2-N4-C5 -178°; C2-N4-C5-C6 79°; N4-C5-C6-C7 -176°; C5-C6-C7-C8 -68°; C6-C7-C8-C9 -173°,7.6